Conformers of C=C(C)/C=C/C=C/C=C\c1ccccc1, calculated (isolated molecules, atoms numbered as in the SMILES, hydrogens last, ±0.1 kcal/mol)

conformer,shape,ΔE (kcal/mol)
1,C1-C2-C4-C5 -179°; C4-C5-C6-C7 -180°; C6-C7-C8-C9 177°; C8-C9-C10-C11 -41°,0.00
2,C1-C2-C4-C5 180°; C4-C5-C6-C7 -21°; C6-C7-C8-C9 -176°; C8-C9-C10-C11 -141°,3.11
3,C1-C2-C4-C5 31°; C4-C5-C6-C7 180°; C6-C7-C8-C9 -178°; C8-C9-C10-C11 -141°,3.16
4,C1-C2-C4-C5 -180°; C4-C5-C6-C7 -178°; C6-C7-C8-C9 -34°; C8-C9-C10-C11 -43°,4.01